Calculated proton affinities (isolated molecules, 298.15 K, ±0.5 kcal/mol)

CSC1CC(C=O)CO1:

ion formed: atom; proton affinity (kcal/mol)
C[SH+]C1CC(C=O)CO1: S; 201.1
CSC1CC(C=O)C[OH+]1: O; 201.1
CSC1CC(C=[OH+])CO1: O; 198.1

CSC1CC(CN)CO1:

CSC1CC(C[NH3+])CO1: N; 229.1
C[SH+]C1CC(CN)CO1: S; 207.4

CSC1CC(Cl)CO1:

C[SH+]C1CC(Cl)CO1: S; 199.2